**Reaction enthalpies from bond strengths, computed (gas phase, 298.15 K, bond dissociation enthalpies in kcal/mol, ±0.6 kcal/mol)**

CCCCc1cccc(C(=O)OC)c1 + Cl → CCCCc1ccc(Cl)c(C(=O)OC)c1 + [H][H]: ΔH 19.9 kcal/mol
  broken: C-H in CCCCc1cccc(C(=O)OC)c1 113.9, Cl-H in Cl 103.0
  formed: C-Cl in CCCCc1ccc(Cl)c(C(=O)OC)c1 92.9, H-H in [H][H] 104.1

CCCCc1cccc(C2CC2)c1 + CCl → Cc1cccc(C2CC2)c1 + CCCCCl: ΔH -1.8 kcal/mol
  broken: C-C in CCCCc1cccc(C2CC2)c1 102.5, C-Cl in CCl 83.6
  formed: C-C in Cc1cccc(C2CC2)c1 102.9, C-Cl in CCCCCl 85.0